A distorted molecule: calculated positions (Å) and forces (eV/Å, ±0.009); atoms in the order of the SMILES, hydrogens last

## C=C(CO/C=C\Br)c1ccncc1

Energy above the relaxed shape: 6.043 eV

C1: at (-0.341, 0.908, 2.174); force (0.834, 1.508, -3.819)
C2: at (-0.492, 0.554, 0.817); force (0.394, 7.248, 2.652)
C3: at (-0.469, 2.002, -0.217); force (2.388, -11.132, -2.186)
O4: at (0.871, 1.640, -0.963); force (-20.302, -2.187, -7.667)
C5: at (1.849, 1.882, -0.484); force (13.465, 3.717, 9.550)
C6: at (2.954, 1.444, -1.009); force (6.652, 1.777, 1.619)
Br7: at (3.006, 0.610, -2.627); force (0.079, -0.598, -1.150)
C8: at (-0.883, -0.681, 0.294); force (2.114, 0.917, -2.902)
C9: at (-1.612, -1.468, 1.065); force (-1.533, -6.966, -4.170)
C10: at (-1.924, -2.793, 0.482); force (2.642, 0.510, -0.759)
N11: at (-1.396, -3.384, -0.752); force (-2.961, 2.450, 4.815)
C12: at (-0.824, -2.414, -1.413); force (1.489, 1.081, -2.113)
C13: at (-0.457, -1.095, -0.995); force (-3.761, -4.050, 3.152)
H14: at (-0.324, 0.160, 2.896); force (0.008, -1.019, 1.331)
H15: at (0.019, 1.965, 2.447); force (-0.894, -1.839, -0.362)
H16: at (-0.357, 2.755, 0.366); force (0.467, 5.264, 3.145)
H17: at (-1.249, 1.732, -0.897); force (-0.300, 1.094, -0.512)
H18: at (1.842, 2.269, 0.560); force (0.610, 0.309, -0.562)
H19: at (3.987, 1.890, -0.567); force (-2.575, -1.539, -1.198)
H20: at (-1.874, -1.447, 2.026); force (-1.079, 1.139, 3.468)
H21: at (-2.373, -3.441, 1.184); force (-0.685, -1.008, 0.175)
H22: at (-0.614, -2.762, -2.431); force (0.586, 0.648, 0.182)
H23: at (0.063, -0.520, -1.600); force (2.363, 2.676, -2.687)